Reaction energies (computed, gas phase, 298.15 K, ±0.5 to 1.3 kcal/mol)

{"reaction": "COC(=O)c1cc(C2CC2)ccc1C1CC1 + hydrogen ([H][H]) ⇌ CCCc1ccc(C2CC2)c(C(=O)OC)c1", "heat_of_reaction_kcal_per_mol": -35.6, "delta_g_kcal_per_mol": -27.8}
{"reaction": "COC(=O)c1cc(C2CC2)ccc1C1CC1 + nitric acid (O[N+](=O)[O-]) ⇌ COC(=O)c1c(C2CC2)ccc(C2CC2)c1[N+](=O)[O-] + water (O)", "heat_of_reaction_kcal_per_mol": -25.5, "delta_g_kcal_per_mol": -24.2}
{"reaction": "COC(=O)c1cc(C2CC2)ccc1C1CC1 + chlorine (ClCl) ⇌ COC(=O)c1cc(C2CC2)ccc1C1CC1Cl + hydrogen chloride (Cl)", "heat_of_reaction_kcal_per_mol": -28.2, "delta_g_kcal_per_mol": -27.6}
{"reaction": "COC(=O)c1cc(C2CC2)ccc1C1CC1 + chlorine (ClCl) ⇌ COC(=O)c1cc(C2CC2)ccc1C1(Cl)CC1 + hydrogen chloride (Cl)", "heat_of_reaction_kcal_per_mol": -28.0, "delta_g_kcal_per_mol": -27.2}
{"reaction": "COC(=O)c1cc(C2CC2)ccc1C1CC1 + chlorine (ClCl) ⇌ COC(=O)c1c(C2CC2)ccc(C2CC2)c1Cl + hydrogen chloride (Cl)", "heat_of_reaction_kcal_per_mol": -26.3, "delta_g_kcal_per_mol": -26.2}
{"reaction": "COC(=O)c1cc(C2CC2)ccc1C1CC1 + chlorine (ClCl) ⇌ COC(=O)c1cc(C2CC2)c(Cl)cc1C1CC1 + hydrogen chloride (Cl)", "heat_of_reaction_kcal_per_mol": -29.2, "delta_g_kcal_per_mol": -28.8}
{"reaction": "COC(=O)c1cc(C2CC2)ccc1C1CC1 + hydrogen ([H][H]) ⇌ COC(=O)c1cc(C2CC2)ccc1C(C)C", "heat_of_reaction_kcal_per_mol": -36.5, "delta_g_kcal_per_mol": -28.3}
{"reaction": "COC(=O)c1cc(C2CC2)ccc1C1CC1 + water (O) ⇌ methanol (CO) + O=C(O)c1cc(C2CC2)ccc1C1CC1", "heat_of_reaction_kcal_per_mol": 5.0, "delta_g_kcal_per_mol": 3.7}
{"reaction": "BrCCCCCCc1ccccc1 + hydrogen chloride (Cl) ⇌ ClCCCCCCc1ccccc1 + hydrogen bromide (Br)", "heat_of_reaction_kcal_per_mol": 2.7, "delta_g_kcal_per_mol": 1.3}
{"reaction": "BrCCCCCCc1ccccc1 + chlorine (ClCl) ⇌ ClC(CCBr)CCCc1ccccc1 + hydrogen chloride (Cl)", "heat_of_reaction_kcal_per_mol": -31.2, "delta_g_kcal_per_mol": -31.0}
{"reaction": "BrCCCCCCc1ccccc1 + ammonia (N) ⇌ NCCCCCCc1ccccc1 + hydrogen bromide (Br)", "heat_of_reaction_kcal_per_mol": 6.8, "delta_g_kcal_per_mol": 6.3}
{"reaction": "BrCCCCCCc1ccccc1 + nitric acid (O[N+](=O)[O-]) ⇌ O=[N+]([O-])c1ccccc1CCCCCCBr + water (O)", "heat_of_reaction_kcal_per_mol": -28.6, "delta_g_kcal_per_mol": -26.7}
{"reaction": "BrCCCCCCc1ccccc1 + methane (C) ⇌ bromomethane (CBr) + CCCCCCc1ccccc1", "heat_of_reaction_kcal_per_mol": 5.0, "delta_g_kcal_per_mol": 2.2}
{"reaction": "BrCCCCCCc1ccccc1 + methane (C) ⇌ CCCCCBr + ethylbenzene (CCc1ccccc1)", "heat_of_reaction_kcal_per_mol": 3.5, "delta_g_kcal_per_mol": -0.7}
{"reaction": "BrCCCCCCc1ccccc1 + chlorine (ClCl) ⇌ Clc1cccc(CCCCCCBr)c1 + hydrogen chloride (Cl)", "heat_of_reaction_kcal_per_mol": -29.9, "delta_g_kcal_per_mol": -29.1}
{"reaction": "BrCCCCCCc1ccccc1 + nitric acid (O[N+](=O)[O-]) ⇌ O=[N+]([O-])c1ccc(CCCCCCBr)cc1 + water (O)", "heat_of_reaction_kcal_per_mol": -30.4, "delta_g_kcal_per_mol": -30.2}
{"reaction": "O=CC=CC=Cc1ccccc1 + hydrogen chloride (Cl) ⇌ O=CCC(Cl)C=Cc1ccccc1", "heat_of_reaction_kcal_per_mol": -5.8, "delta_g_kcal_per_mol": 5.0}
{"reaction": "O=CC=CC=Cc1ccccc1 + ethylene (C=C) ⇌ O=CC1C=CC(c2ccccc2)CC1", "heat_of_reaction_kcal_per_mol": -32.2, "delta_g_kcal_per_mol": -17.7}
{"reaction": "O=CC=CC=Cc1ccccc1 + hydrogen cyanide (C#N) ⇌ N#CC(O)C=CC=Cc1ccccc1", "heat_of_reaction_kcal_per_mol": -8.7, "delta_g_kcal_per_mol": 2.4}
{"reaction": "O=CC=CC=Cc1ccccc1 + 1,3-butadiene (C=CC=C) ⇌ O=CC1CC=CCC1C=Cc1ccccc1", "heat_of_reaction_kcal_per_mol": -30.6, "delta_g_kcal_per_mol": -15.8}
{"reaction": "O=CC=CC=Cc1ccccc1 + methane (C) ⇌ C=CC=CC=O + toluene (Cc1ccccc1)", "heat_of_reaction_kcal_per_mol": 8.3, "delta_g_kcal_per_mol": 5.7}
{"reaction": "O=CC=CC=Cc1ccccc1 + hydrogen chloride (Cl) ⇌ O=CC(Cl)CC=Cc1ccccc1", "heat_of_reaction_kcal_per_mol": -4.3, "delta_g_kcal_per_mol": 6.3}
{"reaction": "O=CC=CC=Cc1ccccc1 + water (O) ⇌ O=CCC(O)C=Cc1ccccc1", "heat_of_reaction_kcal_per_mol": -3.0, "delta_g_kcal_per_mol": 8.6}
{"reaction": "O=CC=CC=Cc1ccccc1 + methanol (CO) ⇌ COC(O)C=CC=Cc1ccccc1", "heat_of_reaction_kcal_per_mol": -7.1, "delta_g_kcal_per_mol": 5.7}
{"reaction": "COC(=O)c1cc2ccccc2c(SC)c1[N+](=O)[O-] + water (O) ⇌ methanol (CO) + CSc1c([N+](=O)[O-])c(C(=O)O)cc2ccccc12", "heat_of_reaction_kcal_per_mol": 6.0, "delta_g_kcal_per_mol": 4.8}
{"reaction": "COC(=O)c1cc2ccccc2c(SC)c1[N+](=O)[O-] + chlorine (ClCl) ⇌ COC(=O)c1cc2cccc(Cl)c2c(SC)c1[N+](=O)[O-] + hydrogen chloride (Cl)", "heat_of_reaction_kcal_per_mol": -19.9, "delta_g_kcal_per_mol": -18.9}
{"reaction": "COC(=O)c1cc2ccccc2c(SC)c1[N+](=O)[O-] + chlorine (ClCl) ⇌ COC(=O)c1cc2cc(Cl)ccc2c(SC)c1[N+](=O)[O-] + hydrogen chloride (Cl)", "heat_of_reaction_kcal_per_mol": -28.8, "delta_g_kcal_per_mol": -28.2}
{"reaction": "COC(=O)c1cc2ccccc2c(SC)c1[N+](=O)[O-] + nitric acid (O[N+](=O)[O-]) ⇌ COC(=O)c1cc2cc([N+](=O)[O-])ccc2c(SC)c1[N+](=O)[O-] + water (O)", "heat_of_reaction_kcal_per_mol": -28.7, "delta_g_kcal_per_mol": -27.2}
{"reaction": "COC(=O)c1cc2ccccc2c(SC)c1[N+](=O)[O-] + methane (C) ⇌ methyl formate (COC=O) + CSc1c([N+](=O)[O-])c(C)cc2ccccc12", "heat_of_reaction_kcal_per_mol": 5.3, "delta_g_kcal_per_mol": 2.3}
{"reaction": "COC(=O)c1cc2ccccc2c(SC)c1[N+](=O)[O-] + nitric acid (O[N+](=O)[O-]) ⇌ COC(=O)c1cc2c([N+](=O)[O-])cccc2c(SC)c1[N+](=O)[O-] + water (O)", "heat_of_reaction_kcal_per_mol": -24.3, "delta_g_kcal_per_mol": -22.8}
{"reaction": "COC(=O)c1cc2ccccc2c(SC)c1[N+](=O)[O-] + hydrogen peroxide (OO) ⇌ COC(=O)c1cc2ccccc2c(S(C)=O)c1[N+](=O)[O-] + water (O)", "heat_of_reaction_kcal_per_mol": -47.8, "delta_g_kcal_per_mol": -46.1}
{"reaction": "COC(=O)c1cc2ccccc2c(SC)c1[N+](=O)[O-] + 3 hydrogen ([H][H]) ⇌ COC(=O)c1cc2ccccc2c(SC)c1N + 2 water (O)", "heat_of_reaction_kcal_per_mol": -122.2, "delta_g_kcal_per_mol": -118.7}
{"reaction": "C#Cc1coc(F)n1 + chlorine (ClCl) ⇌ C#Cc1nc(F)oc1Cl + hydrogen chloride (Cl)", "heat_of_reaction_kcal_per_mol": -24.5, "delta_g_kcal_per_mol": -24.1}
{"reaction": "C#Cc1coc(F)n1 + hydrogen ([H][H]) ⇌ C=Cc1coc(F)n1", "heat_of_reaction_kcal_per_mol": -45.0, "delta_g_kcal_per_mol": -36.0}
{"reaction": "C#Cc1coc(F)n1 + nitric acid (O[N+](=O)[O-]) ⇌ C#Cc1nc(F)oc1[N+](=O)[O-] + water (O)", "heat_of_reaction_kcal_per_mol": -19.5, "delta_g_kcal_per_mol": -18.3}
{"reaction": "C#Cc1coc(F)n1 + methane (C) ⇌ acetylene (C#C) + Cc1coc(F)n1", "heat_of_reaction_kcal_per_mol": 3.8, "delta_g_kcal_per_mol": 3.6}
{"reaction": "CCC1CCC(CN)C1=O + methylamine (CN) ⇌ CCC1CCC(CN)C1=NC + water (O)", "heat_of_reaction_kcal_per_mol": 0.6, "delta_g_kcal_per_mol": 2.4}
{"reaction": "CCC1CCC(CN)C1=O + methanol (CO) ⇌ CCC1CCC(CN)C1(O)OC", "heat_of_reaction_kcal_per_mol": -7.7, "delta_g_kcal_per_mol": 6.3}
{"reaction": "CCC1CCC(CN)C1=O + chlorine (ClCl) ⇌ CCC1C(=O)C(CN)CC1Cl + hydrogen chloride (Cl)", "heat_of_reaction_kcal_per_mol": -30.9, "delta_g_kcal_per_mol": -30.1}
{"reaction": "CCC1CCC(CN)C1=O + hydrogen ([H][H]) ⇌ CCC1CCC(CN)C1O", "heat_of_reaction_kcal_per_mol": -13.6, "delta_g_kcal_per_mol": -4.9}
{"reaction": "CCC1CCC(CN)C1=O + methane (C) ⇌ ethane (CC) + CC1CCC(CN)C1=O", "heat_of_reaction_kcal_per_mol": 2.7, "delta_g_kcal_per_mol": 1.7}
{"reaction": "CCC1CCC(CN)C1=O + chlorine (ClCl) ⇌ CC(Cl)C1CCC(CN)C1=O + hydrogen chloride (Cl)", "heat_of_reaction_kcal_per_mol": -31.3, "delta_g_kcal_per_mol": -30.3}
{"reaction": "CCC1CCC(CN)C1=O + hydroxylamine (NO) ⇌ CCC1CCC(CN)C1=NO + water (O)", "heat_of_reaction_kcal_per_mol": -9.2, "delta_g_kcal_per_mol": -7.5}
{"reaction": "CCC1CCC(CN)C1=O + water (O) ⇌ CCC1CCC(CN)C1(O)O", "heat_of_reaction_kcal_per_mol": -5.7, "delta_g_kcal_per_mol": 6.8}
{"reaction": "C=C(C=CNC(C)=O)CCO + hydrogen chloride (Cl) ⇌ CC(=O)NC=CC(C)(Cl)CCO", "heat_of_reaction_kcal_per_mol": -11.7, "delta_g_kcal_per_mol": -1.4}
{"reaction": "C=C(C=CNC(C)=O)CCO + water (O) ⇌ C=C(CCO)CC(O)NC(C)=O", "heat_of_reaction_kcal_per_mol": -10.5, "delta_g_kcal_per_mol": 1.1}
{"reaction": "C=C(C=CNC(C)=O)CCO + bromine (BrBr) ⇌ CC(=O)NC=CC(Br)(CBr)CCO", "heat_of_reaction_kcal_per_mol": -22.8, "delta_g_kcal_per_mol": -12.1}
{"reaction": "C=C(C=CNC(C)=O)CCO + hydrogen ([H][H]) ⇌ CC(=O)NC=CC(C)CCO", "heat_of_reaction_kcal_per_mol": -23.9, "delta_g_kcal_per_mol": -16.8}
{"reaction": "C=C(C=CNC(C)=O)CCO + 1,3-butadiene (C=CC=C) ⇌ CC(=O)NC=CC1(CCO)CC=CCC1", "heat_of_reaction_kcal_per_mol": -32.6, "delta_g_kcal_per_mol": -18.4}
{"reaction": "C=C(C=CNC(C)=O)CCO ⇌ C=CC(=C)C=CNC(C)=O + water (O)", "heat_of_reaction_kcal_per_mol": 7.6, "delta_g_kcal_per_mol": -4.2}
{"reaction": "C=C(C=CNC(C)=O)CCO + water (O) ⇌ C=C(C=CN)CCO + acetic acid (CC(=O)O)", "heat_of_reaction_kcal_per_mol": 3.2, "delta_g_kcal_per_mol": 1.4}
{"reaction": "C=C(C=CNC(C)=O)CCO + hydrogen bromide (Br) ⇌ CC(=O)NC=CC(CBr)CCO", "heat_of_reaction_kcal_per_mol": -10.5, "delta_g_kcal_per_mol": -0.5}
{"reaction": "FC(F)(F)c1nnns1 + methane (C) ⇌ Cc1nnns1 + fluoroform (FC(F)F)", "heat_of_reaction_kcal_per_mol": -6.0, "delta_g_kcal_per_mol": -8.3}
{"reaction": "CS(=O)(=O)CC=C[N+](=O)[O-] + hydrogen bromide (Br) ⇌ CS(=O)(=O)CCC(Br)[N+](=O)[O-]", "heat_of_reaction_kcal_per_mol": -14.4, "delta_g_kcal_per_mol": -3.1}
{"reaction": "CS(=O)(=O)CC=C[N+](=O)[O-] + 3 hydrogen ([H][H]) ⇌ CS(=O)(=O)CC=CN + 2 water (O)", "heat_of_reaction_kcal_per_mol": -115.7, "delta_g_kcal_per_mol": -111.6}
{"reaction": "CS(=O)(=O)CC=C[N+](=O)[O-] + hydrogen chloride (Cl) ⇌ CS(=O)(=O)CC(Cl)C[N+](=O)[O-]", "heat_of_reaction_kcal_per_mol": -13.9, "delta_g_kcal_per_mol": -2.6}
{"reaction": "CS(=O)(=O)CC=C[N+](=O)[O-] + water (O) ⇌ CS(=O)(=O)CCC(O)[N+](=O)[O-]", "heat_of_reaction_kcal_per_mol": -16.2, "delta_g_kcal_per_mol": -3.7}
{"reaction": "CS(=O)(=O)CC=C[N+](=O)[O-] + 1,3-butadiene (C=CC=C) ⇌ CS(=O)(=O)CC1CC=CCC1[N+](=O)[O-]", "heat_of_reaction_kcal_per_mol": -44.4, "delta_g_kcal_per_mol": -29.2}
{"reaction": "CS(=O)(=O)CC=C[N+](=O)[O-] + hydrogen bromide (Br) ⇌ CS(=O)(=O)CC(Br)C[N+](=O)[O-]", "heat_of_reaction_kcal_per_mol": -15.9, "delta_g_kcal_per_mol": -4.6}
{"reaction": "CS(=O)(=O)CC=C[N+](=O)[O-] + methane (C) ⇌ C=C[N+](=O)[O-] + CCS(C)(=O)=O", "heat_of_reaction_kcal_per_mol": 2.6, "delta_g_kcal_per_mol": 0.6}
{"reaction": "CS(=O)(=O)CC=C[N+](=O)[O-] + hydrogen chloride (Cl) ⇌ CS(=O)(=O)CCC(Cl)[N+](=O)[O-]", "heat_of_reaction_kcal_per_mol": -12.6, "delta_g_kcal_per_mol": -1.3}
{"reaction": "CC(C)c1ccc(O)cn1 + chlorine (ClCl) ⇌ CC(C)c1ncc(O)cc1Cl + hydrogen chloride (Cl)", "heat_of_reaction_kcal_per_mol": -28.2, "delta_g_kcal_per_mol": -27.5}
{"reaction": "CC(C)c1ccc(O)cn1 + chlorine (ClCl) ⇌ CC(CCl)c1ccc(O)cn1 + hydrogen chloride (Cl)", "heat_of_reaction_kcal_per_mol": -29.8, "delta_g_kcal_per_mol": -29.2}
{"reaction": "CC(C)c1ccc(O)cn1 + chlorine (ClCl) ⇌ CC(C)c1ccc(O)c(Cl)n1 + hydrogen chloride (Cl)", "heat_of_reaction_kcal_per_mol": -33.8, "delta_g_kcal_per_mol": -32.9}
{"reaction": "CC(C)c1ccc(O)cn1 + nitric acid (O[N+](=O)[O-]) ⇌ CC(C)c1ccc(O)c([N+](=O)[O-])n1 + water (O)", "heat_of_reaction_kcal_per_mol": -34.0, "delta_g_kcal_per_mol": -32.0}
{"reaction": "CC(C)c1ccc(O)cn1 + chlorine (ClCl) ⇌ CC(C)(Cl)c1ccc(O)cn1 + hydrogen chloride (Cl)", "heat_of_reaction_kcal_per_mol": -31.7, "delta_g_kcal_per_mol": -30.5}
{"reaction": "CC(C)c1ccc(O)cn1 + methane (C) ⇌ ethane (CC) + CCc1ccc(O)cn1", "heat_of_reaction_kcal_per_mol": 3.9, "delta_g_kcal_per_mol": 2.7}
{"reaction": "CC(C)c1ccc(O)cn1 + nitric acid (O[N+](=O)[O-]) ⇌ CC(C)c1cc([N+](=O)[O-])c(O)cn1 + water (O)", "heat_of_reaction_kcal_per_mol": -32.0, "delta_g_kcal_per_mol": -29.9}
{"reaction": "CN(c1cc(C#N)n(C)n1)c1cncnc1CNC1CCCC1 + nitric acid (O[N+](=O)[O-]) ⇌ CN(c1cc(C#N)n(C)n1)c1c(CNC2CCCC2)ncnc1[N+](=O)[O-] + water (O)", "heat_of_reaction_kcal_per_mol": -23.7, "delta_g_kcal_per_mol": -22.0}
{"reaction": "CN(c1cc(C#N)n(C)n1)c1cncnc1CNC1CCCC1 + chlorine (ClCl) ⇌ CN(c1cc(C#N)n(C)n1)c1cncnc1CNC1(Cl)CCCC1 + hydrogen chloride (Cl)", "heat_of_reaction_kcal_per_mol": -38.9, "delta_g_kcal_per_mol": -37.4}
{"reaction": "CN(c1cc(C#N)n(C)n1)c1cncnc1CNC1CCCC1 + water (O) ⇌ CN(c1cc(C(N)=O)n(C)n1)c1cncnc1CNC1CCCC1", "heat_of_reaction_kcal_per_mol": -19.0, "delta_g_kcal_per_mol": -7.2}
{"reaction": "CN(c1cc(C#N)n(C)n1)c1cncnc1CNC1CCCC1 + chlorine (ClCl) ⇌ CN(c1cc(C#N)n(C)n1)c1c(Cl)ncnc1CNC1CCCC1 + hydrogen chloride (Cl)", "heat_of_reaction_kcal_per_mol": -30.8, "delta_g_kcal_per_mol": -29.9}
{"reaction": "CN(c1cc(C#N)n(C)n1)c1cncnc1CNC1CCCC1 + chlorine (ClCl) ⇌ Cn1nc(N(CCl)c2cncnc2CNC2CCCC2)cc1C#N + hydrogen chloride (Cl)", "heat_of_reaction_kcal_per_mol": -31.8, "delta_g_kcal_per_mol": -30.5}
{"reaction": "CN(c1cc(C#N)n(C)n1)c1cncnc1CNC1CCCC1 + methane (C) ⇌ CNC1CCCC1 + Cc1ncncc1N(C)c1cc(C#N)n(C)n1", "heat_of_reaction_kcal_per_mol": 5.0, "delta_g_kcal_per_mol": 1.2}
{"reaction": "CN(c1cc(C#N)n(C)n1)c1cncnc1CNC1CCCC1 + nitric acid (O[N+](=O)[O-]) ⇌ CN(c1cc(C#N)n(C)n1)c1cnc([N+](=O)[O-])nc1CNC1CCCC1 + water (O)", "heat_of_reaction_kcal_per_mol": -24.8, "delta_g_kcal_per_mol": -23.4}
{"reaction": "CN(c1cc(C#N)n(C)n1)c1cncnc1CNC1CCCC1 + methane (C) ⇌ hydrogen cyanide (C#N) + Cc1cc(N(C)c2cncnc2CNC2CCCC2)nn1C", "heat_of_reaction_kcal_per_mol": 6.3, "delta_g_kcal_per_mol": 5.4}
{"reaction": "O=C1OCC(CO)C1C1CC1 + methane (C) ⇌ CC1COC(=O)C1C1CC1 + methanol (CO)", "heat_of_reaction_kcal_per_mol": 5.5, "delta_g_kcal_per_mol": 3.6}
{"reaction": "O=C1OCC(CO)C1C1CC1 ⇌ O=CC1COC(=O)C1C1CC1 + hydrogen ([H][H])", "heat_of_reaction_kcal_per_mol": 19.3, "delta_g_kcal_per_mol": 10.3}
{"reaction": "O=C1OCC(CO)C1C1CC1 ⇌ C=C1COC(=O)C1C1CC1 + water (O)", "heat_of_reaction_kcal_per_mol": 9.2, "delta_g_kcal_per_mol": -2.0}
{"reaction": "O=C1OCC(CO)C1C1CC1 + chlorine (ClCl) ⇌ O=C1OCC(Cl)(CO)C1C1CC1 + hydrogen chloride (Cl)", "heat_of_reaction_kcal_per_mol": -31.0, "delta_g_kcal_per_mol": -29.8}
{"reaction": "O=C1OCC(CO)C1C1CC1 + hydrogen ([H][H]) ⇌ CC(C)C1C(=O)OCC1CO", "heat_of_reaction_kcal_per_mol": -37.1, "delta_g_kcal_per_mol": -28.9}
{"reaction": "O=C1OCC(CO)C1C1CC1 + chlorine (ClCl) ⇌ O=C1OCC(CO)C1C1CC1Cl + hydrogen chloride (Cl)", "heat_of_reaction_kcal_per_mol": -27.1, "delta_g_kcal_per_mol": -26.1}
{"reaction": "O=C1OCC(CO)C1C1CC1 + hydrogen ([H][H]) ⇌ CCCC1C(=O)OCC1CO", "heat_of_reaction_kcal_per_mol": -35.7, "delta_g_kcal_per_mol": -28.0}